Conformers (computed, gas phase, atoms numbered as in the SMILES, hydrogens last, from a machine-learned potential, ±0.1 kcal/mol)

COC(=O)[C@]12CCN[C@H]1[C@H](N(C)C)C[C@@H]1CCCC[C@H]12:

conformer	shape	ΔE (kcal/mol)
1	C1-O2-C3-O4 2°; O2-C3-C5-C6 167°; C9-C10-N11-C12 -76°; C3 on C5 equatorial; C6 on C5 axial; N8 on C9 equatorial; N11 on C10 equatorial; C16 on C15 equatorial; C19 on C20 equatorial; C14 on C15 equatorial; C5 on C20 equatorial	0.00
2	C1-O2-C3-O4 -3°; O2-C3-C5-C6 -8°; C9-C10-N11-C12 157°; C3 on C5 equatorial; C6 on C5 axial; N8 on C9 equatorial; N11 on C10 equatorial; C16 on C15 equatorial; C19 on C20 equatorial; C14 on C15 equatorial; C5 on C20 equatorial	0.35

COC(=O)[C@]12CCN[C@H]1[C@@H](N(C)C)C[C@H]1CCCC[C@H]12:

conformer	shape	ΔE (kcal/mol)
1	C1-O2-C3-O4 1°; O2-C3-C5-C6 -59°; C9-C10-N11-C12 173°; C3 on C5 axial; C6 on C5 equatorial; N8 on C9 axial; N11 on C10 equatorial; C16 on C15 equatorial; C19 on C20 axial; C14 on C15 axial; C5 on C20 equatorial	0.00
2	C1-O2-C3-O4 2°; O2-C3-C5-C6 71°; C9-C10-N11-C12 -65°; C3 on C5 axial; C6 on C5 equatorial; N8 on C9 axial; N11 on C10 equatorial; C16 on C15 equatorial; C19 on C20 axial; C14 on C15 axial; C5 on C20 equatorial	0.46
3	C1-O2-C3-O4 1°; O2-C3-C5-C6 -56°; C9-C10-N11-C12 94°; C3 on C5 axial; C6 on C5 equatorial; N8 on C9 axial; N11 on C10 equatorial; C16 on C15 equatorial; C19 on C20 axial; C14 on C15 axial; C5 on C20 equatorial	0.78
4	C1-O2-C3-O4 0°; O2-C3-C5-C6 -64°; C9-C10-N11-C12 70°; C3 on C5 axial; C6 on C5 equatorial; N8 on C9 axial; N11 on C10 equatorial; C16 on C15 equatorial; C19 on C20 axial; C14 on C15 axial; C5 on C20 equatorial	1.80

COC(=O)[C@]12CCN[C@H]1[C@@H](N(C)C)C[C@H]1CCCC[C@@H]12:

conformer	shape	ΔE (kcal/mol)
1	C1-O2-C3-O4 2°; O2-C3-C5-C6 -21°; C9-C10-N11-C12 -177°; C3 on C5 axial; C6 on C5 equatorial; N8 on C9 axial; N11 on C10 equatorial; C16 on C15 equatorial; C19 on C20 equatorial; C14 on C15 equatorial; C5 on C20 equatorial	0.00
2	C1-O2-C3-O4 -1°; O2-C3-C5-C6 167°; C9-C10-N11-C12 -177°; C3 on C5 axial; C6 on C5 equatorial; N8 on C9 axial; N11 on C10 equatorial; C16 on C15 equatorial; C19 on C20 equatorial; C14 on C15 equatorial; C5 on C20 equatorial	0.05
3	C1-O2-C3-O4 -2°; O2-C3-C5-C6 33°; C9-C10-N11-C12 79°; C3 on C5 axial; C6 on C5 equatorial; N8 on C9 axial; N11 on C10 equatorial; C16 on C15 equatorial; C19 on C20 equatorial; C14 on C15 equatorial; C5 on C20 equatorial	2.27
4	C1-O2-C3-O4 -1°; O2-C3-C5-C6 -177°; C9-C10-N11-C12 81°; C3 on C5 axial; C6 on C5 equatorial; N8 on C9 axial; N11 on C10 equatorial; C16 on C15 equatorial; C19 on C20 equatorial; C14 on C15 equatorial; C5 on C20 equatorial	2.80

CC(C)[C@H]1CCC[C@H]1Oc1cccnc1:

conformer	shape	ΔE (kcal/mol)
1	C1-C2-C4-C5 -175°; C7-C8-O9-C10 -80°; C8-O9-C10-C11 0°	0.00
2	C1-C2-C4-C5 -175°; C7-C8-O9-C10 -76°; C8-O9-C10-C11 1°	0.02
3	C1-C2-C4-C5 63°; C7-C8-O9-C10 -78°; C8-O9-C10-C11 -179°	0.08
4	C1-C2-C4-C5 -45°; C7-C8-O9-C10 -76°; C8-O9-C10-C11 -1°	2.34

CC(C)[C@H]1CCC[C@@H]1Oc1cccnc1:

conformer	shape	ΔE (kcal/mol)
1	C1-C2-C4-C5 55°; C7-C8-O9-C10 78°; C8-O9-C10-C11 175°	0.00
2	C1-C2-C4-C5 56°; C7-C8-O9-C10 78°; C8-O9-C10-C11 -4°	0.03
3	C1-C2-C4-C5 61°; C7-C8-O9-C10 173°; C8-O9-C10-C11 178°	1.20
4	C1-C2-C4-C5 168°; C7-C8-O9-C10 77°; C8-O9-C10-C11 -179°	1.31
5	C1-C2-C4-C5 -171°; C7-C8-O9-C10 84°; C8-O9-C10-C11 173°	1.35

COC(=O)[C@@H]1CC[C@H](C)CC1:

conformer	shape	ΔE (kcal/mol)
1	C1-O2-C3-O4 0°; O2-C3-C5-C6 173°; C3 on C5 axial; C9 on C8 equatorial	0.00
2	C1-O2-C3-O4 1°; O2-C3-C5-C6 -162°; C3 on C5 equatorial; C9 on C8 axial	1.11
3	C1-O2-C3-O4 -1°; O2-C3-C5-C6 46°; C3 on C5 equatorial; C9 on C8 axial	1.76
4	C1-O2-C3-O4 1°; O2-C3-C5-C6 -143°	5.39
5	C1-O2-C3-O4 0°; O2-C3-C5-C6 -67°	5.42